# Computed conformers (isolated molecules, atoms numbered as in the SMILES, hydrogens last, from a machine-learned potential, ±0.4 kJ/mol)

## CC(C)(C)/C=C/C(=O)OCS

conformer  shape                                                                                          ΔE (kJ/mol)
1          C1-C2-C5-C6 122°; C5-C6-C7-O8 1°; C6-C7-O9-C10 -180°; C7-O9-C10-S11 78°; O9-C10-S11-H25 -78°   0.0
2          C1-C2-C5-C6 118°; C5-C6-C7-O8 173°; C6-C7-O9-C10 178°; C7-O9-C10-S11 -78°; O9-C10-S11-H25 79°  2.4
3          C1-C2-C5-C6 -2°; C5-C6-C7-O8 -2°; C6-C7-O9-C10 177°; C7-O9-C10-S11 -81°; O9-C10-S11-H25 -77°   4.9
4          C1-C2-C5-C6 122°; C5-C6-C7-O8 2°; C6-C7-O9-C10 180°; C7-O9-C10-S11 178°; O9-C10-S11-H25 74°    9.8
5          C1-C2-C5-C6 0°; C5-C6-C7-O8 -178°; C6-C7-O9-C10 -180°; C7-O9-C10-S11 177°; O9-C10-S11-H25 75°  11.5

## CN(C)[C@@H]1CCN(Cc2ccccc2)C1

conformer  shape                                                  ΔE (kJ/mol)
1          C1-N2-C4-C5 173°; C6-N7-C8-C9 177°; N7-C8-C9-C10 126°  0.0
2          C1-N2-C4-C5 174°; C6-N7-C8-C9 66°; N7-C8-C9-C10 -125°  0.3
3          C1-N2-C4-C5 -56°; C6-N7-C8-C9 -174°; N7-C8-C9-C10 51°  4.4
4          C1-N2-C4-C5 -56°; C6-N7-C8-C9 -65°; N7-C8-C9-C10 125°  4.9
5          C1-N2-C4-C5 173°; C6-N7-C8-C9 -61°; N7-C8-C9-C10 92°   5.6

## CO/C=C/c1cccc(S)c1

conformer  shape                                                    ΔE (kJ/mol)
1          C1-O2-C3-C4 1°; C3-C4-C5-C6 18°; C8-C9-S10-H20 -5°       0.0
2          C1-O2-C3-C4 -1°; C3-C4-C5-C6 158°; C8-C9-S10-H20 -172°   0.3
3          C1-O2-C3-C4 166°; C3-C4-C5-C6 160°; C8-C9-S10-H20 8°     8.1
4          C1-O2-C3-C4 -165°; C3-C4-C5-C6 20°; C8-C9-S10-H20 2°     8.4
5          C1-O2-C3-C4 165°; C3-C4-C5-C6 157°; C8-C9-S10-H20 -178°  8.5